## Deprotonation enthalpies of C#CCC(C)(C)Cl (computed, gas phase, 298.15 K, from a machine-learned potential, ±0.019 eV)

| ion formed | atom | deprotonation enthalpy (eV) |
| --- | --- | --- |
| [C-]#CCC(C)(C)Cl | C | 16.151 |